Vibrations, computed (isolated molecules, harmonic)

C#Cc1ccc2c(C(C)C)cc(C)cc2c1/C=N\O, C17H17NO

Vibrational wavenumbers, cm⁻¹: 44, 59, 62, 83, 96, 113, 117, 138, 169, 187, 211, 236, 240, 255, 293, 295, 319, 348, 387, 397, 412, 422, 429, 482, 505, 518, 558, 564, 572, 619, 627, 632, 661, 677, 702, 739, 787, 814, 841, 862, 877, 884, 911, 918, 937, 954, 964, 977, 983, 1001, 1044, 1065, 1108, 1117, 1149, 1193, 1204, 1219, 1234, 1254, 1281, 1331, 1333, 1351, 1375, 1386, 1397, 1402, 1416, 1421, 1438, 1453, 1461, 1492, 1494, 1500, 1505, 1513, 1521, 1546, 1607, 1643, 1673, 1697, 2162, 3031, 3035, 3036, 3037, 3099, 3104, 3110, 3118, 3121, 3129, 3173, 3182, 3197, 3198, 3217, 3461, 3839
Zero-point energy: 184.3 kcal/mol
Entropy at 298.15 K (vibrations below 60 cm^-1 counted as 60): 572.4 J/(mol K)
Rotational constants (GHz): 0.574, 0.286, 0.204

C#Cc1ccc2c([N+](=O)[O-])ncc(C)c2n1, C11H7N3O2

Vibrational wavenumbers, cm⁻¹: 47, 67, 92, 112, 141, 148, 193, 201, 256, 280, 341, 379, 396, 408, 436, 501, 531, 541, 569, 628, 659, 665, 668, 692, 710, 716, 763, 823, 840, 858, 930, 931, 1003, 1005, 1018, 1067, 1112, 1161, 1189, 1244, 1296, 1339, 1346, 1371, 1391, 1418, 1425, 1479, 1482, 1502, 1519, 1599, 1602, 1636, 1655, 2172, 3053, 3125, 3141, 3191, 3214, 3232, 3459
Zero-point energy: 101.5 kcal/mol
Entropy at 298.15 K (vibrations below 60 cm^-1 counted as 60): 478.6 J/(mol K)
Rotational constants (GHz): 0.920, 0.403, 0.287